Gate cut from germanium, Ge48H72, heated, 1.5 ps at each temperature, calculated

temperature (K),bonds left from before heating,pieces,outcome
300,100%,1,holds its shape
700,100%,1,holds its shape
1100,100%,1,holds its shape
1600,100%,1,holds its shape
2200,96%,3,loses a piece

Pieces at the end of 2200 K: Ge48H70 and 2 H

* * *

Gate cut from magnesium oxide, Mg20O20

Root-mean-square spreads of the atoms along three axes (Å): as cut 5.2 × 2.3 × 1.0, relaxed 3.7 × 1.8 × 1.5

Energy released: 24.3 eV, ±2%

As cut (Å):
Mg -8.34 -2.08 6.27
Mg -8.34 -0.02 4.20
O -8.31 0.03 6.23
Mg -6.24 -2.12 -0.03
O -6.24 -2.09 2.07
Mg -6.20 -2.07 4.14
O -6.25 -2.07 6.22
O -6.23 0.01 0.02
Mg -6.23 -0.00 2.07
O -6.23 -0.02 4.13
Mg -6.24 0.00 6.24
Mg -4.18 -2.05 6.20
Mg -4.13 -0.03 -0.00
O -4.15 -0.02 2.09
Mg -4.15 -0.02 4.13
O -4.18 -0.07 6.23
O -2.06 -2.09 6.26
O -2.06 -0.01 4.18
Mg -2.08 0.01 6.23
Mg -0.02 -2.07 6.25
Mg 0.00 0.01 4.15
O -0.01 -0.02 6.27
O 2.11 -2.08 6.26
O 2.07 0.02 4.13
Mg 2.07 0.03 6.25
O 4.14 -2.07 -0.03
Mg 4.16 -2.08 2.07
O 4.16 -2.10 4.16
Mg 4.21 -2.10 6.24
Mg 4.15 -0.00 0.03
O 4.17 0.01 2.11
Mg 4.14 0.00 4.16
O 4.12 -0.01 6.26
O 6.24 -2.13 6.25
O 6.23 0.01 0.02
Mg 6.20 -0.02 2.06
O 6.23 0.02 4.15
Mg 6.21 0.03 6.23
Mg 8.32 -0.02 4.16
O 8.31 -0.02 6.25

Relaxed (Å):
Mg (-6.98, -2.06, 5.64); Mg (-6.83, -1.39, 2.92); O (-7.24, -0.51, 4.56); Mg (-0.78, -2.19, 3.99); O (-2.70, -2.07, 4.39); Mg (-4.53, -2.66, 4.20); O (-5.09, -1.80, 5.88); O (-1.09, -1.10, 2.32); Mg (-3.00, -0.75, 2.86); O (-4.93, -1.09, 3.03); Mg (-5.38, -0.04, 4.79); Mg (-3.23, -1.25, 6.13); Mg (-1.08, 0.78, 1.75); O (-2.71, 1.19, 2.55); Mg (-2.73, 1.91, 4.24); O (-3.81, 0.85, 5.47); O (-2.06, -0.44, 7.40); O (-1.36, 2.29, 5.52); Mg (-2.40, 1.27, 6.75); Mg (-0.28, -0.94, 7.05); Mg (0.47, 1.79, 5.50); O (0.98, 0.43, 6.77); O (-0.11, -2.36, 5.83); O (1.96, 1.40, 4.34); Mg (2.38, -0.01, 5.56); O (0.71, 0.89, 1.45); Mg (0.89, -1.02, 1.98); O (1.19, -2.50, 3.34); Mg (1.53, -2.98, 5.24); Mg (2.26, 1.31, 2.45); O (2.90, -0.63, 2.00); Mg (3.09, -2.03, 3.23); O (3.17, -1.73, 5.26); O (2.96, -4.25, 5.93); O (3.87, 1.96, 1.40); Mg (4.42, 0.08, 1.07); O (5.90, -0.99, 0.91); Mg (4.39, -3.19, 5.19); Mg (5.84, -2.40, 2.01); O (4.81, -3.07, 3.38)

* * *

Ring cut from zinc oxide, Zn19O19

Root-mean-square spreads of the atoms along three axes (Å): as cut 5.3 × 4.6 × 0.9, relaxed 7.8 × 2.0 × 0.9

Energy released: 34.4 eV, ±2%

* * *

Rocket cut from gold, Au40

Root-mean-square spreads of the atoms along three axes (Å): as cut 5.2 × 2.5 × 2.1, relaxed 3.6 × 2.2 × 1.8

Energy released: 18.3 eV, error not measured

As cut (Å):
Au -6.07 6.08 -4.04
Au -4.06 -4.04 -4.02
Au -4.02 -2.03 -2.03
Au -4.01 -0.01 -0.02
Au -4.08 0.01 4.02
Au -4.03 0.03 8.08
Au -4.03 2.07 -1.97
Au -4.05 4.03 -4.03
Au -4.05 6.07 -6.08
Au -4.05 6.11 -2.02
Au -1.98 -4.06 -2.02
Au -2.01 -1.99 -4.04
Au -2.05 -2.03 -0.00
Au -2.04 -2.02 4.02
Au -2.06 -2.03 8.07
Au -2.05 -0.03 -2.04
Au -2.00 0.00 2.09
Au -2.02 0.02 6.08
Au -2.02 -0.02 10.11
Au -2.06 2.03 0.03
Au -2.01 2.01 4.05
Au -2.05 2.00 8.08
Au -2.00 1.99 12.14
Au -2.02 4.02 -2.00
Au -2.04 6.06 -4.02
Au -0.01 -2.04 2.01
Au 0.00 -1.99 6.06
Au 0.01 -2.00 10.12
Au -0.03 -0.00 0.02
Au 0.00 -0.02 4.04
Au 0.03 -0.01 8.10
Au 0.02 0.01 12.17
Au -0.01 2.00 -2.04
Au 0.03 2.04 2.02
Au -0.01 2.00 6.06
Au -0.00 2.02 10.10
Au 2.00 -0.02 -1.99
Au 2.01 2.03 0.01
Au 4.05 0.04 -4.06
Au 4.07 2.02 -2.03

Relaxed (Å):
Au (-4.06, 1.52, -2.41); Au (-3.39, -0.93, -3.48); Au (-4.18, -0.71, -0.81); Au (-4.03, -0.18, 1.87); Au (-5.21, 2.14, 2.76); Au (-4.17, 0.34, 7.15); Au (-5.06, 1.71, 0.10); Au (-0.97, 1.63, -2.48); Au (-2.55, 1.30, -4.66); Au (-4.35, 3.99, -1.29); Au (-3.15, -3.01, -1.77); Au (-1.35, -1.00, -1.68); Au (-2.39, -2.16, 0.71); Au (-2.36, -1.70, 3.41); Au (-2.11, -1.09, 6.01); Au (-2.23, 1.15, 0.10); Au (-1.50, 0.83, 2.79); Au (-3.72, 0.56, 4.49); Au (-1.79, 0.33, 8.29); Au (-3.54, 3.72, 1.25); Au (-2.90, 3.15, 3.81); Au (-2.38, 2.27, 6.29); Au (-1.27, 2.96, 8.70); Au (-1.63, 3.78, -0.76); Au (-2.56, 3.67, -3.33); Au (-0.25, -2.92, 2.20); Au (0.08, -1.94, 4.69); Au (0.44, -0.86, 7.11); Au (-0.08, -0.58, 0.73); Au (1.74, -1.04, 2.73); Au (1.33, 0.54, 4.89); Au (0.63, 0.74, 9.28); Au (0.45, 2.11, -0.17); Au (-0.89, 3.40, 1.85); Au (-0.29, 2.75, 4.45); Au (0.38, 1.97, 6.89); Au (1.12, -0.01, -1.86); Au (1.20, 1.68, 2.44); Au (3.72, -0.10, -1.77); Au (2.55, 0.36, 0.52)

* * *

Stick-man cut from gold, Au48

Root-mean-square spreads of the atoms along three axes (Å): as cut 7.2 × 3.4 × 1.2, relaxed 4.1 × 2.5 × 1.8

Energy released: 27.2 eV, error not measured

* * *

Tree cut from different solids and heated, 1.5 ps at each temperature

| cut from | atoms | 300 K | 700 K | 1100 K | 1600 K | 2200 K |
| --- | --- | --- | --- | --- | --- | --- |
| table salt | Na16Cl16 | bends but holds | bends but holds | loses its order | loses its order | loses its order and sheds a piece |
| silicon | H36Si22 | holds its shape | holds its shape | holds its shape | holds its shape | holds its shape |
| silicon carbide | C10H28Si11 | holds its shape | holds its shape | holds its shape | holds its shape | holds its shape |
| silver | Ag24 | bends but holds | bends but holds | rearranges | rearranges | loses its order and draws into a ball |
| silicon carbide | C6H16Si6 | holds its shape | holds its shape | holds its shape | holds its shape | holds its shape |
| silicon carbide | C14H36Si13 | holds its shape | holds its shape | holds its shape | holds its shape | loses a piece |
| germanium | Ge30H36 | holds its shape | holds its shape | holds its shape | holds its shape | holds its shape |
| copper | Cu30 | loses its shape without heat | loses its shape without heat | loses its shape without heat | loses its shape without heat | loses its shape without heat |
| germanium | Ge16H24 | holds its shape | holds its shape | holds its shape | holds its shape | holds its shape |
| potassium bromide | K14Br14 | bends but holds | bends but holds | rearranges | loses its order | loses its order and sheds a piece |
| silver | Ag28 | loses its shape without heat | loses its shape without heat | loses its shape without heat | loses its shape without heat | loses its shape without heat |
| cubic boron nitride | B12H28N12 | holds its shape | holds its shape | holds its shape | holds its shape | breaks up |
| calcium oxide | Ca17O17 | loses its shape without heat | loses its shape without heat | loses its shape without heat | loses its shape without heat | loses its shape without heat |
| table salt | Na12Cl12 | loses its shape without heat | loses its shape without heat | loses its shape without heat | loses its shape without heat | loses its shape without heat |
| gold | Au40 | loses its shape without heat | loses its shape without heat | loses its shape without heat | loses its shape without heat | loses its shape without heat |
| cubic boron nitride | B10H24N10 | holds its shape | holds its shape | holds its shape | holds its shape | loses a piece |
| germanium | Ge25H34 | holds its shape | holds its shape | holds its shape | holds its shape | holds its shape |
| silicon carbide | C10H24Si10 | holds its shape | holds its shape | holds its shape | holds its shape | holds its shape |
| gold | Au24 | bends but holds | bends but holds | bends but holds | bends but holds | loses its order |
| silver | Ag24 | bends but holds | bends but holds | bends but holds | loses its order | loses its order |
| silver | Ag28 | loses its shape without heat | loses its shape without heat | loses its shape without heat | loses its shape without heat | loses its shape without heat |
| silver | Ag24 | bends but holds | bends but holds | rearranges | loses its order | loses its order |
| diamond | C17H26 | bends but holds | bends but holds | bends but holds | bends but holds | bends but holds |
| diamond | C30H38 | holds its shape | holds its shape | holds its shape | holds its shape | holds its shape |
| potassium bromide | K15Br15 | bends but holds | bends but holds | rearranges | loses its order | loses its order |
| magnesium oxide | Mg17O17 | loses its shape without heat | loses its shape without heat | loses its shape without heat | loses its shape without heat | loses its shape without heat |
| magnesium oxide | Mg12O12 | loses its shape without heat | loses its shape without heat | loses its shape without heat | loses its shape without heat | loses its shape without heat |
| cubic boron nitride | B6H22N6 | holds its shape | bends but holds | bends but holds | bends but holds | holds its shape |
| calcium oxide | Ca12O12 | bends but holds | bends but holds | bends but holds | bends but holds | rearranges |
| magnesium oxide | Mg14O14 | bends but holds | rearranges | rearranges | rearranges | rearranges |
| potassium bromide | K15Br15 | loses its shape without heat | loses its shape without heat | loses its shape without heat | loses its shape without heat | loses its shape without heat |